Computed reaction thermochemistry (isolated molecules, 298.15 K, machine-learned potential, ±2 kJ/mol)

reaction: ΔH (kJ/mol), ΔG (kJ/mol)
O=C(O)CC1CC=CCC1CO ⇌ O=C(O)CC=CCO + C=CC=C (1,3-butadiene): 167.8, 99.2
O=C(O)CC(O)CF ⇌ O=C(O)CC=CF + O (water): 53.0, 3.4
CC=C[N+](=O)[O-] + O=C=O (carbon dioxide) ⇌ O=C(O)CC=C[N+](=O)[O-]: 40.6, 84.3
OB(O)C=CC(O)O ⇌ O=CC=CB(O)O + O (water): 11.8, -34.7
O=CC1CC=CCC1Br ⇌ O=CC=CBr + C=CC=C (1,3-butadiene): 170.8, 108.7
O=CC(Br)C(Br)C(F)(F)F ⇌ O=CC=CC(F)(F)F + BrBr (bromine): 83.7, 34.0